## Enthalpies of isomers, calculated (gas phase, 298.15 K, ±0.6 kcal/mol)

### C12H9NO2S

isomer,relative enthalpy (kcal/mol)
C=Cc1c(SC(=O)O)ccc2ccncc12,0.0
Nc1ccc(C(=O)C(=O)c2cccs2)cc1,3.9
CS(=O)(=O)c1ccc2cccc(C#N)c2c1,4.8
CS(=O)(=O)c1cccc2ccc(C#N)cc12,6.3
O=C(CC(=O)c1cccs1)c1ccncc1,9.0
O=C(Oc1cncs1)c1cccc2c1CC2,27.2
C#Cc1ccc2ccc(S(C)(=O)=O)nc2c1,42.4
C#Cc1ccc2ccc(S(C)(=O)=O)cc2n1,43.1
O=[N+]([O-])c1c(S)cccc1-c1ccccc1,61.6
C#Cc1cc(Oc2cnccc2OC)cs1,69.8
O=[N+]([O-])c1ccc(/C=C/c2cccs2)cc1,70.1
C=Cc1ccc(-c2ccc([N+](=O)[O-])cc2)s1,70.8

### C10H9NO2

isomer,relative enthalpy (kcal/mol)
C#CC[C@@H](C(=O)O)c1ccncc1,0.0
C#C[C@@H](Cc1ccncc1)C(=O)O,1.4